A molecule relaxed and distorted: computed positions (pm); atoms in the order of the SMILES, hydrogens last

COc1cccc(C)c1

48 zJ higher:
atom x y z
C1 116.9 -117.7 -269.1
O2 153.2 -84.2 -139.4
C3 49.1 -34.6 -67.1
C4 -79.9 -17.9 -116.8
C5 -178.0 33.7 -32.2
C6 -148.8 68.2 98.7
C7 -19.2 51.8 148.4
C8 14.8 92.6 289.1
C9 78.6 0.0 64.7
H10 92.9 -35.8 -332.1
H11 50.7 -200.0 -277.8
H12 219.8 -158.7 -313.2
H13 -105.0 -44.0 -218.3
H14 -278.5 46.3 -70.0
H15 -226.3 107.8 163.1
H16 -71.8 84.1 354.3
H17 94.7 30.7 329.7
H18 48.5 196.2 291.9
H19 179.8 -14.5 100.1

Relaxed:
atom x y z
C1 126.2 -121.4 -273.1
O2 153.2 -84.2 -139.4
C3 49.1 -34.6 -67.1
C4 -79.9 -17.9 -116.8
C5 -178.0 33.7 -32.2
C6 -148.8 68.2 98.7
C7 -19.2 51.8 148.4
C8 14.8 92.6 289.1
C9 78.6 0.0 64.7
H10 92.9 -35.8 -332.1
H11 50.7 -200.0 -277.8
H12 219.8 -158.7 -313.2
H13 -105.0 -44.0 -218.3
H14 -278.5 46.3 -70.0
H15 -226.3 107.8 163.1
H16 -71.8 84.1 354.3
H17 94.7 30.7 329.7
H18 48.5 196.2 291.9
H19 179.8 -14.5 100.1